Geometry and vibrations, calculated (isolated molecules, Å, at the energy minimum):

O[C@@H](/C=C\Cl)[C@H]1CO1, C5H7ClO2:

15
O[C@@H](/C=C\Cl)[C@H]1CO1
C -0.3593 2.3893 -0.2235
H 0.0846 -1.7536 -1.4943
O -0.4364 -0.9444 -1.5509
C 0.2216 -0.0011 -0.7332
H 1.1303 0.3642 -1.2222
H -1.0644 3.1849 -0.0481
H 1.2515 -0.0035 1.2176
H -0.0973 -1.8522 2.2597
H -1.0615 -2.0230 0.6981
Cl 1.2904 2.8944 -0.1057
C -0.1587 -1.6915 1.1924
O 1.0561 -1.9860 0.4772
C -0.7152 1.1402 -0.5014
H -1.7713 0.9086 -0.5507
C 0.6297 -0.6265 0.5851

Vibrational wavenumbers, cm⁻¹: 40, 92, 146, 200, 268, 311, 436, 466, 490, 595, 670, 715, 768, 826, 872, 944, 981, 999, 1068, 1104, 1144, 1164, 1183, 1209, 1269, 1292, 1338, 1367, 1420, 1451, 1529, 1682, 3021, 3127, 3153, 3185, 3226, 3235, 3775
Zero-point energy: 303.6 kJ/mol
Entropy at 298.15 K (vibrations below 60 cm^-1 counted as 60): 378.4 J/(mol K)
Rotational constants (GHz): 3.256, 0.938, 0.842

O[C@@H](/C=C/Cl)c1ccc(F)cc1, C9H8ClFO:

20
O[C@@H](/C=C/Cl)c1ccc(F)cc1
H 1.5254 0.0587 -2.0530
F 0.2471 -2.0528 3.6894
C 0.7649 0.8149 -1.9104
C -0.7109 -1.6209 0.2409
H -0.9696 -0.3937 -1.9986
C -0.5227 -2.2258 1.4816
C -0.5351 0.3533 -1.3234
C 0.2657 0.4159 1.0643
C 0.0597 -1.4829 2.4888
C 1.0064 2.0815 -2.2244
H -0.8222 -3.2459 1.6694
C 0.4576 -0.1677 2.3076
C -0.3192 -0.3050 0.0212
H 0.9110 0.3713 3.1259
H -1.1685 -2.1847 -0.5617
H 0.5720 1.4393 0.8947
H -2.1705 1.2047 -0.7184
O -1.4011 1.4750 -1.2236
H 0.2843 2.8716 -2.1045
Cl 2.5257 2.5935 -2.8660

Vibrational wavenumbers, cm⁻¹: 26, 46, 102, 164, 179, 218, 249, 286, 297, 341, 416, 420, 440, 533, 565, 631, 669, 738, 766, 831, 833, 857, 864, 872, 958, 960, 981, 983, 1034, 1110, 1126, 1176, 1213, 1223, 1260, 1269, 1306, 1313, 1322, 1370, 1408, 1453, 1550, 1646, 1657, 1686, 2993, 3179, 3189, 3191, 3217, 3217, 3245, 3842
Zero-point energy: 391.3 kJ/mol
Entropy at 298.15 K (vibrations below 60 cm^-1 counted as 60): 440.3 J/(mol K)
Rotational constants (GHz): 1.796, 0.335, 0.308

O[C@@H](/C=C/F)c1ccc(Cl)cc1, C9H8ClFO:

20
O[C@@H](/C=C/F)c1ccc(Cl)cc1
C 0.9962 -0.4791 -0.4349
C -0.2286 -0.2877 0.2061
C -1.0229 -2.3755 -0.7251
H 1.1657 3.2192 1.1887
C -0.4465 2.1881 0.2282
O 0.5530 1.0739 2.0553
H -1.4353 0.8480 1.5333
C 0.2038 -2.5477 -1.3467
C -0.4515 0.9424 1.0589
H 2.1668 -1.7649 -1.7040
H -1.7975 -3.1179 -0.8452
H 0.6196 0.2352 2.5161
H -2.1812 -1.1027 0.5513
H 1.7748 0.2632 -0.3226
C 0.4059 3.1810 0.4259
H -1.1732 2.2559 -0.5696
C -1.2289 -1.2410 0.0556
Cl 0.4790 -3.9584 -2.3106
F 0.3801 4.2760 -0.3528
C 1.2207 -1.6081 -1.2078

Vibrational wavenumbers, cm⁻¹: 24, 48, 91, 166, 180, 223, 252, 281, 293, 335, 382, 415, 435, 479, 552, 636, 687, 722, 739, 818, 843, 848, 869, 943, 963, 970, 987, 1035, 1117, 1119, 1137, 1150, 1193, 1221, 1231, 1274, 1302, 1320, 1338, 1370, 1414, 1443, 1529, 1624, 1645, 1733, 2996, 3176, 3190, 3197, 3212, 3213, 3252, 3843
Zero-point energy: 391.5 kJ/mol
Entropy at 298.15 K (vibrations below 60 cm^-1 counted as 60): 441.7 J/(mol K)
Rotational constants (GHz): 2.027, 0.326, 0.309

O[C@@H](/C=C\F)c1ccc(Cl)cc1, C9H8ClFO:

20
O[C@@H](/C=C\F)c1ccc(Cl)cc1
C 1.6956 1.6479 -0.6119
H 1.7521 -0.4884 -0.6907
Cl 1.5900 4.3437 -0.4886
H -1.5727 1.1954 1.4026
C -0.9314 -1.8371 -0.6335
H -1.7571 -1.3739 -1.1565
C 0.0282 0.2061 0.3856
F 0.6340 -3.5693 -0.5939
C -0.4727 -1.1954 0.6430
H -0.7240 -3.4056 -2.0784
C -0.4028 -2.9304 -1.1646
H 0.3472 -1.7827 1.0628
H -1.8808 -2.0123 1.6980
O -1.5463 -1.1221 1.5719
C -0.6641 1.3248 0.8349
C -0.1857 2.6043 0.5659
H 2.6104 1.7850 -1.1689
C 1.2080 0.3786 -0.3374
H -0.7166 3.4777 0.9144
C 0.9887 2.7537 -0.1549

Vibrational wavenumbers, cm⁻¹: 22, 31, 76, 165, 180, 198, 275, 305, 308, 353, 398, 414, 492, 533, 562, 637, 640, 716, 737, 796, 830, 845, 872, 937, 966, 987, 992, 1036, 1085, 1118, 1126, 1132, 1194, 1206, 1234, 1251, 1315, 1334, 1344, 1412, 1425, 1434, 1532, 1624, 1649, 1717, 3046, 3174, 3194, 3206, 3212, 3225, 3232, 3844
Zero-point energy: 392.2 kJ/mol
Entropy at 298.15 K (vibrations below 60 cm^-1 counted as 60): 440.8 J/(mol K)
Rotational constants (GHz): 1.957, 0.359, 0.316

O[C@@H](/C=C/F)c1ccccc1, C9H9FO:

20
O[C@@H](/C=C/F)c1ccccc1
C 0.0967 0.3968 0.1168
C -2.5153 -1.9839 0.2602
O -2.2086 0.5129 -0.6277
H 2.4230 -0.6808 -2.1037
C -1.6408 -1.2117 0.8846
F -2.7276 -3.2498 0.6606
C 0.8800 1.3036 0.8225
H -1.0877 -1.6008 1.7286
C 1.9917 -0.1243 -1.2835
H -1.5930 0.8586 1.3152
C 2.7733 0.7827 -0.5704
H 0.4435 1.8626 1.6405
H -3.1195 -1.6985 -0.5848
H 3.8094 0.9316 -0.8383
C 2.2175 1.4954 0.4836
C -1.3608 0.1991 0.4708
H 2.8184 2.2013 1.0388
H -1.9130 1.3505 -0.9898
H 0.0510 -1.0262 -1.4846
C 0.6619 -0.3192 -0.9396

Vibrational wavenumbers, cm⁻¹: 25, 62, 121, 200, 211, 256, 278, 327, 347, 410, 425, 551, 618, 626, 711, 714, 780, 814, 862, 867, 935, 943, 967, 991, 1009, 1019, 1048, 1098, 1134, 1149, 1174, 1196, 1223, 1232, 1275, 1310, 1338, 1349, 1380, 1418, 1491, 1531, 1636, 1653, 1733, 2995, 3171, 3182, 3191, 3197, 3200, 3210, 3252, 3844
Zero-point energy: 416.8 kJ/mol
Entropy at 298.15 K (vibrations below 60 cm^-1 counted as 60): 413.9 J/(mol K)
Rotational constants (GHz): 2.375, 0.575, 0.535

O[C@@H](/C=C\F)c1ccccc1, C9H9FO:

20
O[C@@H](/C=C\F)c1ccccc1
H -0.2506 -3.7853 -1.4083
C 0.7945 -1.0244 0.2522
C 0.2178 1.3931 -0.0186
C -0.8727 -1.7751 -1.8324
H -0.3413 3.1229 -0.6922
F 1.6071 2.2048 2.3894
H 1.2407 -3.1102 0.4510
O -0.4281 2.2133 -0.9839
C 0.0766 -0.0503 -0.4419
H 1.2821 1.6355 0.0269
C 0.6788 -2.3637 -0.0925
H -1.5215 -2.0633 -2.6476
C -0.3902 1.6084 1.3364
H -0.1413 2.1451 3.3964
C 0.2793 1.9864 2.4157
H 1.4446 -0.7290 1.0664
C -0.7575 -0.4302 -1.4874
C -0.1589 -2.7430 -1.1380
H -1.4536 1.4401 1.4381
H -1.3057 0.3249 -2.0297

Vibrational wavenumbers, cm⁻¹: 22, 34, 120, 178, 222, 253, 294, 362, 402, 409, 508, 557, 610, 626, 691, 710, 761, 791, 859, 862, 933, 937, 989, 992, 1007, 1018, 1050, 1077, 1112, 1131, 1173, 1195, 1208, 1234, 1251, 1333, 1344, 1358, 1415, 1424, 1485, 1534, 1635, 1655, 1717, 3045, 3168, 3183, 3193, 3195, 3206, 3221, 3232, 3845
Zero-point energy: 417.3 kJ/mol
Entropy at 298.15 K (vibrations below 60 cm^-1 counted as 60): 411.9 J/(mol K)
Rotational constants (GHz): 2.127, 0.684, 0.555